# Bonds broken and formed, calculated (isolated molecules, 298.15 K, bond dissociation enthalpies in kcal/mol, ±0.5 kcal/mol)

CC(=O)OCC(C)P(C)(C)=O + methane (C) → methyl acetate (COC(C)=O) + CC(C)P(C)(C)=O: ΔH 5.8 kcal/mol
  broken: O-C in CC(=O)OCC(C)P(C)(C)=O 89.0, C-H in methane (C) 104.7
  formed: O-C in methyl acetate (COC(C)=O) 87.2, C-H in CC(C)P(C)(C)=O 100.7

CC(=O)OCC(C)S + hydrogen fluoride (F) → fluoromethane (CF) + CC(=O)OCCS: ΔH 16.2 kcal/mol
  broken: C-C in CC(=O)OCC(C)S 83.1, F-H in hydrogen fluoride (F) 136.3
  formed: C-F in fluoromethane (CF) 110.3, C-H in CC(=O)OCCS 92.9

CC(=O)OCC(C)[N+](=O)[O-] + hydrogen chloride (Cl) → CC(=O)OCC(CCl)[N+](=O)[O-] + hydrogen ([H][H]): ΔH 19.3 kcal/mol
  broken: C-H in CC(=O)OCC(C)[N+](=O)[O-] 103.0, Cl-H in hydrogen chloride (Cl) 103.0
  formed: C-Cl in CC(=O)OCC(CCl)[N+](=O)[O-] 82.6, H-H in hydrogen ([H][H]) 104.1